Geometry (computed, isolated molecules, Å, at the energy minimum)

20
C9H6N2O2S
C -0.5473 -0.8181 0.1789
H 1.1826 -3.4271 1.4975
O -0.1309 3.8237 -1.4179
C 0.3557 1.3689 -0.4145
C -2.0079 0.8678 -0.7589
O -2.2263 3.3764 -1.7380
H -2.6561 -1.0810 -0.1922
C 0.5512 0.0696 0.1016
H 1.1860 2.0538 -0.4793
H -1.1167 -2.8236 0.7737
C -1.8231 -0.3942 -0.2573
H 4.1484 -0.7732 1.2202
C 1.9900 -1.4769 0.9772
S 3.5961 -1.9573 1.5047
H -2.9692 1.2159 -1.0999
C 0.9560 -2.4496 1.0970
C -0.8983 1.7285 -0.8270
N 1.8112 -0.2703 0.5041
N -1.0987 3.0812 -1.3690
C -0.3030 -2.1146 0.6991
SMILES: O=[N+]([O-])c1ccc2ccc(S)nc2c1

19
C9H6N2O2
C 1.4161 1.3218 -0.5525
H -1.8645 1.5409 -1.2468
C 0.4589 -1.6778 1.0866
C -0.6745 -2.4082 1.3303
C -0.8816 -0.0303 -0.1318
H 0.2714 2.7991 -1.6380
C 0.2369 1.8746 -1.0873
C -0.9198 1.1777 -0.8656
H -2.9936 -0.4654 -0.2317
C -2.0350 -0.8053 0.1364
C 0.3761 -0.4737 0.3493
N 1.5235 0.2251 0.1255
H -2.8133 -2.5588 1.0561
H -0.6125 -3.3289 1.8922
N 2.6928 2.0640 -0.7770
O 2.6043 3.1041 -1.4194
O 3.7153 1.6003 -0.3191
C -1.9309 -1.9691 0.8526
H 1.4305 -1.9902 1.4402
SMILES: O=[N+]([O-])c1ccc2ccccc2n1

21
C10H8BrNO
H 2.5876 -0.7526 -0.4477
C 0.8368 -0.5166 0.7934
C 0.6662 -0.9783 3.1470
C -0.6831 -0.5646 3.0448
C 1.5474 -0.4548 -0.4300
H -2.1227 1.1193 -2.6253
C 0.9242 -0.0276 -1.5714
C -1.0925 0.8153 -2.8262
C -0.4397 0.3600 -1.5499
H 2.4590 -1.2519 2.0247
H -0.3077 2.5915 -2.8623
H 1.0646 -1.2987 4.0965
C 1.4206 -0.9487 2.0074
H -2.1815 0.6105 -0.3215
H 1.4665 0.0283 -2.5052
O -0.3653 1.8509 -3.4697
Br -1.7262 -0.6087 4.6283
C -1.1420 0.3144 -0.3719
C -0.5220 -0.1277 0.8199
N -1.2702 -0.1572 1.9638
H -1.1201 -0.0029 -3.5447
SMILES: OCc1ccc2ccc(Br)nc2c1